# Computed tautomers (isolated molecules, 298.15 K, ±3 kJ/mol)

{"tautomer_a": "COC(=O)c1ccc2ccc(O)cc2n1", "tautomer_b": "COC(=O)c1ccc2c(n1)CC(=O)C=C2", "delta_h_a_to_b_kj_per_mol": 39.8, "delta_g_a_to_b_kj_per_mol": 36.9, "b_at_equilibrium": "<1"}
{"tautomer_a": "COC(=O)c1ccc2ccc(O)cc2n1", "tautomer_b": "COC(=O)c1ccc2ccc(=O)cc-2[nH]1", "delta_h_a_to_b_kj_per_mol": 45.5, "delta_g_a_to_b_kj_per_mol": 45.1, "b_at_equilibrium": "<1"}